Computed forces (±0.009 eV/Å), one bond to hydrogen stretched or pressed. Atoms in the order of the SMILES, hydrogens last

molecule,bond,relaxed length (Å),length (Å),"force on H, away from its neighbour (eV/Å)",energy above the relaxed shape (eV)
COCC[C@@](O)(OC)N(C)C,O6–H19,0.968,1.257,-4.901,1.031